Geometry of CSc1ncc(C(F)(F)F)cn1, C6H5F3N2S, calculated (isolated molecules, Å, at the energy minimum)

17
CSc1ncc(C(F)(F)F)cn1 C6H5F3N2S
H -0.546 3.290 -1.129
H 0.077 3.688 -2.749
N 1.684 -0.191 -0.384
C 1.307 -1.147 0.451
H 2.064 -1.859 0.754
C -0.892 -0.275 0.499
F 0.599 -2.775 2.597
C -0.419 -2.339 1.849
F -0.890 -3.397 1.174
C -0.199 2.882 -2.073
C 0.004 -1.238 0.933
H -0.978 2.273 -2.519
H -1.919 -0.275 0.838
F -1.391 -1.942 2.677
S 1.301 1.921 -1.835
N -0.539 0.697 -0.340
C 0.735 0.688 -0.741

Rotational constants (GHz): 2.431, 0.387, 0.355